## Bonds broken and formed, calculated (isolated molecules, 298.15 K, bond dissociation enthalpies in kcal/mol, ±0.6 kcal/mol)

CC#CC1CCC(CC(=O)O)C1=O + hydrogen peroxide (OO) → O=C(O)CC1CCC(O)C1=O + CC#CO; broken C-C in CC#CC1CCC(CC(=O)O)C1=O 114.6, O-O in hydrogen peroxide (OO) 50.1; formed C-O in O=C(O)CC1CCC(O)C1=O 87.3, C-O in CC#CO 120.5; ΔH 164.7 - 207.8 = -43.1 kcal/mol

CC(=O)CC1CCC(Br)C1=O + methane (C) → CC(=O)CC1CCC(C)C1=O + hydrogen bromide (Br); broken C-Br in CC(=O)CC1CCC(Br)C1=O 60.8, C-H in methane (C) 104.7; formed C-C in CC(=O)CC1CCC(C)C1=O 81.9, Br-H in hydrogen bromide (Br) 87.2; ΔH 165.5 - 169.1 = -3.6 kcal/mol